## Electron affinities of radicals, calculated (isolated molecules, 298.15 K, ±2 kJ/mol)

radical,anion,electron affinity (kJ/mol)
[CH2]C(=O)C#CCC(F)F,[CH2-]C(=O)C#CCC(F)F,222
[CH2]C(=O)C#CCN,[CH2-]C(=O)C#CCN,208
CC(=O)C#CC[NH],CC(=O)C#CC[NH-],138
[CH2]C(=O)C#CCc1ccc(N)cc1,[CH2-]C(=O)C#CCc1ccc(N)cc1,208
CC(=O)C#CCc1ccc([NH])cc1,CC(=O)C#CCc1ccc([NH-])cc1,182